**Length of the C=O bond by substituent, computed (isolated molecules)**

substituent	molecule	length of the C=O bond (Å)
carboxy	O=C(O)COC(=O)NCC(F)(F)F	1.205
methylsulfonyl	CS(=O)(=O)COC(=O)NCC(F)(F)F	1.206
methoxycarbonyl	COC(=O)COC(=O)NCC(F)(F)F	1.206
H	COC(=O)NCC(F)(F)F	1.207
acetyl	CC(=O)COC(=O)NCC(F)(F)F	1.207
methoxy	COCOC(=O)NCC(F)(F)F	1.207
tert-butyl	CC(C)(C)COC(=O)NCC(F)(F)F	1.207
methylthio	CSCOC(=O)NCC(F)(F)F	1.208